One bond to hydrogen stretched or pressed, computed positions (Å) and forces (kJ/mol/Å, ±0.9). Atoms in the order of the SMILES, hydrogens last

| molecule | bond | relaxed length (Å) | length (Å) | force on H, away from its neighbour (kJ/mol/Å) | energy above the relaxed shape (kJ/mol) |
| --- | --- | --- | --- | --- | --- |
| COC(=O)[C@H]1C[C@@H]1C | C8–H18 | 1.089 | 1.416 | -430.2 | 95.4 |
| CC(=O)N[C@H](N)CCC(=O)O | C8–H22 | 1.092 | 1.309 | -373.7 | 50.0 |

COC(=O)[C@H]1C[C@@H]1C

| atom | x (Å) | y (Å) | z (Å) | Fx (kJ/mol/Å) | Fy (kJ/mol/Å) | Fz (kJ/mol/Å) |
| --- | --- | --- | --- | --- | --- | --- |
| C1 | -2.130 | -2.554 | 0.039 | 0.4 | -0.8 | -0.8 |
| O2 | -1.731 | -1.191 | 0.212 | 2.0 | 1.0 | -0.4 |
| C3 | -0.402 | -0.996 | 0.180 | -0.4 | -5.3 | -0.6 |
| O4 | 0.396 | -1.889 | 0.018 | -1.7 | 3.9 | 0.6 |
| C5 | -0.057 | 0.427 | 0.362 | 4.5 | 0.2 | 1.0 |
| C6 | 1.242 | 0.723 | 1.083 | -3.9 | 5.9 | 5.8 |
| C7 | 1.153 | 0.943 | -0.385 | -13.7 | -1.4 | -33.4 |
| C8 | 1.119 | 2.339 | -0.939 | -153.6 | -4.1 | -305.1 |
| H9 | -1.798 | -2.926 | -0.928 | -0.2 | 0.6 | 0.8 |
| H10 | -1.704 | -3.175 | 0.822 | -0.1 | 0.0 | 0.1 |
| H11 | -3.212 | -2.551 | 0.097 | 0.1 | 0.3 | -0.1 |
| H12 | -0.887 | 1.101 | 0.506 | 0.6 | 0.9 | -1.4 |
| H13 | 1.790 | -0.138 | 1.435 | 1.8 | 1.9 | -2.8 |
| H14 | 1.246 | 1.590 | 1.726 | -0.7 | 0.4 | 2.0 |
| H15 | 1.642 | 0.192 | -0.991 | -0.4 | 2.0 | 1.3 |
| H16 | 0.576 | 3.005 | -0.269 | -16.2 | 2.0 | -22.5 |
| H17 | 2.128 | 2.732 | -1.057 | -11.6 | -0.3 | -28.9 |
| H18 | 0.482 | 2.375 | -2.203 | 193.2 | -7.2 | 384.3 |

CC(=O)N[C@H](N)CCC(=O)O

| atom | x (Å) | y (Å) | z (Å) | Fx (kJ/mol/Å) | Fy (kJ/mol/Å) | Fz (kJ/mol/Å) |
| --- | --- | --- | --- | --- | --- | --- |
| C1 | -2.385 | 2.905 | -0.626 | 0.1 | -1.9 | 0.0 |
| C2 | -1.063 | 2.180 | -0.702 | -2.4 | -2.0 | -0.2 |
| O3 | -0.004 | 2.775 | -0.802 | 2.5 | 2.1 | 0.2 |
| N4 | -1.126 | 0.822 | -0.651 | 0.0 | 0.4 | 1.2 |
| C5 | 0.082 | -0.001 | -0.607 | 2.4 | -0.3 | -5.7 |
| N6 | -0.126 | -1.331 | -1.118 | -1.0 | -1.5 | 1.3 |
| C7 | 0.638 | -0.047 | 0.810 | 10.2 | 3.6 | 21.6 |
| C8 | 1.871 | -0.927 | 0.927 | 160.3 | 81.4 | 256.2 |
| C9 | 1.534 | -2.384 | 1.086 | 16.2 | 5.4 | 22.2 |
| O10 | 0.474 | -2.832 | 1.445 | -1.1 | 2.9 | -3.3 |
| O11 | 2.596 | -3.171 | 0.829 | -1.5 | 1.5 | -1.8 |
| H12 | -2.394 | 3.686 | -1.380 | -0.1 | 0.9 | -0.9 |
| H13 | -2.461 | 3.380 | 0.350 | -0.1 | 0.6 | 0.4 |
| H14 | -3.241 | 2.249 | -0.769 | 0.3 | -0.4 | 0.1 |
| H15 | -2.006 | 0.379 | -0.450 | 0.9 | 0.5 | 0.2 |
| H16 | 0.803 | 0.509 | -1.246 | -0.9 | -0.5 | -0.4 |
| H17 | -0.526 | -1.314 | -2.046 | 0.1 | -0.6 | 1.3 |
| H18 | -0.706 | -1.889 | -0.505 | 1.2 | 1.4 | -1.3 |
| H19 | 0.877 | 0.976 | 1.098 | -1.7 | -1.7 | -1.8 |
| H20 | -0.135 | -0.415 | 1.489 | 1.4 | 0.4 | -1.3 |
| H21 | 2.529 | -0.818 | 0.066 | 13.1 | 6.4 | 13.8 |
| H22 | 2.576 | -0.602 | 1.981 | -199.4 | -98.5 | -300.4 |
| H23 | 2.307 | -4.077 | 0.994 | -0.9 | -0.1 | -1.5 |